# Computed heats of reaction (gas phase, 298.15 K, ±0.6 kcal/mol)

| reaction | ΔH (kcal/mol) |
| --- | --- |
| BrC=CC=CC1CCC1 + [H][H] = BrC=CCCC1CCC1 | -24.0 |
| BrC=CC=CC1CCC1 + C = C=CBr + CC=CC1CCC1 | 9.5 |
| BrC=CC=CC1CCC1 + Cl = ClC(Br)CC=CC1CCC1 | -7.1 |
| BrC=CC=CC1CCC1 + Br = BrC=CCC(Br)C1CCC1 | -14.6 |